**Bonds broken and formed, calculated (gas phase, 298.15 K, bond dissociation enthalpies in kJ/mol, ±1.9 kJ/mol)**

CC(O)COO + CCl (chloromethane) → C (methane) + OOCC(O)CCl; broken H-C in CC(O)COO 429.5, C-Cl in CCl (chloromethane) 349.7; formed H-C in C (methane) 438.0, C-Cl in OOCC(O)CCl 354.2; ΔH 779.2 - 792.2 = -13.0 kJ/mol